Computed conformers (isolated molecules, atoms numbered as in the SMILES, hydrogens last, ±0.1 kcal/mol)

CC(C)(C)C/C=C/C(=O)CCO:

| conformer | shape | ΔE (kcal/mol) |
| --- | --- | --- |
| 1 | C1-C2-C5-C6 -60°; C2-C5-C6-C7 117°; C6-C7-C8-O9 -178°; C7-C8-C10-C11 175°; C8-C10-C11-O12 64°; hydrogen bond O12-H···O9 2.13 Å | 0.00 |
| 2 | C1-C2-C5-C6 -63°; C2-C5-C6-C7 117°; C6-C7-C8-O9 0°; C7-C8-C10-C11 176°; C8-C10-C11-O12 63°; hydrogen bond O12-H···O9 2.13 Å | 0.22 |
| 3 | C1-C2-C5-C6 62°; C2-C5-C6-C7 -113°; C6-C7-C8-O9 2°; C7-C8-C10-C11 -176°; C8-C10-C11-O12 -62°; hydrogen bond O12-H···O9 2.12 Å | 0.23 |
| 4 | C1-C2-C5-C6 61°; C2-C5-C6-C7 -115°; C6-C7-C8-O9 -179°; C7-C8-C10-C11 179°; C8-C10-C11-O12 -180° | 2.61 |

CC(C)(C)C/C=C/C(=O)CN:

| conformer | shape | ΔE (kcal/mol) |
| --- | --- | --- |
| 1 | C1-C2-C5-C6 -62°; C2-C5-C6-C7 115°; C6-C7-C8-O9 0°; C7-C8-C10-N11 179°; C8-C10-N11-H27 -57° | 0.00 |
| 2 | C1-C2-C5-C6 180°; C2-C5-C6-C7 115°; C6-C7-C8-O9 179°; C7-C8-C10-N11 -180°; C8-C10-N11-H27 57° | 0.02 |
| 3 | C1-C2-C5-C6 -61°; C2-C5-C6-C7 117°; C6-C7-C8-O9 1°; C7-C8-C10-N11 -171°; C8-C10-N11-H27 -140°; hydrogen bond N11-H···O9 2.18 Å | 0.59 |
| 4 | C1-C2-C5-C6 61°; C2-C5-C6-C7 -117°; C6-C7-C8-O9 179°; C7-C8-C10-N11 -170°; C8-C10-N11-H27 -140°; hydrogen bond N11-H···O9 2.14 Å | 0.81 |

CC(C)(C)C/C=C\C(=O)CN:

| conformer | shape | ΔE (kcal/mol) |
| --- | --- | --- |
| 1 | C1-C2-C5-C6 64°; C2-C5-C6-C7 -105°; C6-C7-C8-O9 8°; C7-C8-C10-N11 179°; C8-C10-N11-H27 -63° | 0.00 |
| 2 | C1-C2-C5-C6 62°; C2-C5-C6-C7 -108°; C6-C7-C8-O9 15°; C7-C8-C10-N11 -179°; C8-C10-N11-H27 57° | 0.02 |
| 3 | C1-C2-C5-C6 -178°; C2-C5-C6-C7 -106°; C6-C7-C8-O9 9°; C7-C8-C10-N11 171°; C8-C10-N11-H27 139°; hydrogen bond N11-H···O9 2.16 Å | 0.59 |
| 4 | C1-C2-C5-C6 176°; C2-C5-C6-C7 105°; C6-C7-C8-O9 -7°; C7-C8-C10-N11 171°; C8-C10-N11-H27 20°; hydrogen bond N11-H···O9 2.17 Å | 0.60 |
| 5 | C1-C2-C5-C6 -58°; C2-C5-C6-C7 -114°; C6-C7-C8-O9 176°; C7-C8-C10-N11 -178°; C8-C10-N11-H27 58° | 2.30 |

CC(C)(C)C/C=C/C(=O)CS:

| conformer | shape | ΔE (kcal/mol) |
| --- | --- | --- |
| 1 | C1-C2-C5-C6 62°; C2-C5-C6-C7 -112°; C6-C7-C8-O9 -179°; C7-C8-C10-S11 -79°; C8-C10-S11-H27 -59° | 0.00 |
| 2 | C1-C2-C5-C6 57°; C2-C5-C6-C7 109°; C6-C7-C8-O9 1°; C7-C8-C10-S11 -70°; C8-C10-S11-H27 -59° | 0.06 |
| 3 | C1-C2-C5-C6 -60°; C2-C5-C6-C7 -115°; C6-C7-C8-O9 180°; C7-C8-C10-S11 -179°; C8-C10-S11-H27 -1° | 0.50 |
| 4 | C1-C2-C5-C6 61°; C2-C5-C6-C7 -117°; C6-C7-C8-O9 178°; C7-C8-C10-S11 82°; C8-C10-S11-H27 60° | 0.51 |
| 5 | C1-C2-C5-C6 62°; C2-C5-C6-C7 -113°; C6-C7-C8-O9 173°; C7-C8-C10-S11 -79°; C8-C10-S11-H27 64° | 0.93 |

CC(C)(C)C/C=C/C(=O)C[N+](=O)[O-]:

| conformer | shape | ΔE (kcal/mol) |
| --- | --- | --- |
| 1 | C1-C2-C5-C6 61°; C2-C5-C6-C7 -116°; C6-C7-C8-O9 166°; C7-C8-C10-N11 -54°; C8-C10-N11-O12 -50° | 0.00 |
| 2 | C1-C2-C5-C6 -64°; C2-C5-C6-C7 108°; C6-C7-C8-O9 -9°; C7-C8-C10-N11 -32°; C8-C10-N11-O12 106° | 0.82 |
| 3 | C1-C2-C5-C6 -179°; C2-C5-C6-C7 -116°; C6-C7-C8-O9 -4°; C7-C8-C10-N11 -19°; C8-C10-N11-O12 97° | 0.85 |
| 4 | C1-C2-C5-C6 61°; C2-C5-C6-C7 116°; C6-C7-C8-O9 179°; C7-C8-C10-N11 179°; C8-C10-N11-O12 90° | 1.15 |

CC(C)(C)C/C=C\C(=O)C[N+](=O)[O-]:

| conformer | shape | ΔE (kcal/mol) |
| --- | --- | --- |
| 1 | C1-C2-C5-C6 -64°; C2-C5-C6-C7 108°; C6-C7-C8-O9 -18°; C7-C8-C10-N11 -33°; C8-C10-N11-O12 104° | 0.00 |
| 2 | C1-C2-C5-C6 -64°; C2-C5-C6-C7 106°; C6-C7-C8-O9 -10°; C7-C8-C10-N11 179°; C8-C10-N11-O12 -88° | 0.01 |
| 3 | C1-C2-C5-C6 66°; C2-C5-C6-C7 -101°; C6-C7-C8-O9 -18°; C7-C8-C10-N11 -35°; C8-C10-N11-O12 107° | 0.06 |
| 4 | C1-C2-C5-C6 -57°; C2-C5-C6-C7 -102°; C6-C7-C8-O9 -6°; C7-C8-C10-N11 -38°; C8-C10-N11-O12 -67° | 0.08 |
| 5 | C1-C2-C5-C6 -64°; C2-C5-C6-C7 -147°; C6-C7-C8-O9 -17°; C7-C8-C10-N11 -30°; C8-C10-N11-O12 -77° | 0.53 |